Computed conformers (isolated molecules, atoms numbered as in the SMILES, hydrogens last, from a machine-learned potential, ±0.004 eV):

**COC(=O)COC(=O)/C=C/c1ccccc1**

conformer: shape | energy above the lowest (eV)
- 1: C1-O2-C3-O4 0°; O2-C3-C5-O6 176°; C3-C5-O6-C7 -74°; C5-O6-C7-O8 -4°; O6-C7-C9-C10 176° | 0.000
- 2: C1-O2-C3-O4 3°; O2-C3-C5-O6 13°; C3-C5-O6-C7 70°; C5-O6-C7-O8 1°; O6-C7-C9-C10 179° | 0.020
- 3: C1-O2-C3-O4 -3°; O2-C3-C5-O6 -9°; C3-C5-O6-C7 -73°; C5-O6-C7-O8 -1°; O6-C7-C9-C10 179° | 0.020
- 4: C1-O2-C3-O4 -1°; O2-C3-C5-O6 -173°; C3-C5-O6-C7 72°; C5-O6-C7-O8 4°; O6-C7-C9-C10 0° | 0.027
- 5: C1-O2-C3-O4 -3°; O2-C3-C5-O6 -11°; C3-C5-O6-C7 -71°; C5-O6-C7-O8 -3°; O6-C7-C9-C10 -5° | 0.048

**COC(=O)COC(=O)/C=C\c1ccccc1**

- 1: C1-O2-C3-O4 1°; O2-C3-C5-O6 176°; C3-C5-O6-C7 -73°; C5-O6-C7-O8 -5°; O6-C7-C9-C10 -24° | 0.000
- 2: C1-O2-C3-O4 4°; O2-C3-C5-O6 15°; C3-C5-O6-C7 68°; C5-O6-C7-O8 2°; O6-C7-C9-C10 172° | 0.046
- 3: C1-O2-C3-O4 -3°; O2-C3-C5-O6 -13°; C3-C5-O6-C7 -69°; C5-O6-C7-O8 -2°; O6-C7-C9-C10 -23° | 0.050
- 4: C1-O2-C3-O4 0°; O2-C3-C5-O6 177°; C3-C5-O6-C7 -75°; C5-O6-C7-O8 0°; O6-C7-C9-C10 47° | 0.067
- 5: C1-O2-C3-O4 0°; O2-C3-C5-O6 -171°; C3-C5-O6-C7 73°; C5-O6-C7-O8 0°; O6-C7-C9-C10 -39° | 0.067

**C/N=C(\Cc1ccc(C(F)(F)F)cc1)C(F)(F)F**

- 1: N2-C3-C4-C5 -62°; C3-C4-C5-C6 138°; C7-C8-C9-F10 17°; N2-C3-C15-F16 -122° | 0.000
- 2: N2-C3-C4-C5 -63°; C3-C4-C5-C6 -44°; C7-C8-C9-F10 -96°; N2-C3-C15-F16 1° | 0.001
- 3: N2-C3-C4-C5 -78°; C3-C4-C5-C6 -174°; C7-C8-C9-F10 41°; N2-C3-C15-F16 -116° | 0.018
- 4: N2-C3-C4-C5 -116°; C3-C4-C5-C6 -111°; C7-C8-C9-F10 -89°; N2-C3-C15-F16 -22° | 0.069

**OB(O)COB(O)O**

- 1: H9-O1-B2-O3 -180°; O1-B2-O3-H10 0°; O1-B2-C4-O5 0°; B2-C4-O5-B6 -179°; C4-O5-B6-O7 180°; hydrogen bond O1-H···O5 2.17 Å | 0.000
- 2: H9-O1-B2-O3 173°; O1-B2-O3-H10 -2°; O1-B2-C4-O5 -47°; B2-C4-O5-B6 72°; C4-O5-B6-O7 -7°; hydrogen bond O1-H···O7 1.91 Å | 0.035
- 3: H9-O1-B2-O3 -180°; O1-B2-O3-H10 180°; O1-B2-C4-O5 -179°; B2-C4-O5-B6 -179°; C4-O5-B6-O7 0°; hydrogen bond O3-H···O5 2.15 Å | 0.262
- 4: H9-O1-B2-O3 0°; O1-B2-O3-H10 0°; O1-B2-C4-O5 0°; B2-C4-O5-B6 179°; C4-O5-B6-O7 180° | 0.427

**OCc1cccc(NN/C=N/O)c1**

- 1: H14-O1-C2-C3 52°; O1-C2-C3-C4 52°; C6-C7-N8-N9 159°; C7-N8-N9-C10 -95°; N8-N9-C10-N11 12° | 0.000
- 2: H14-O1-C2-C3 -51°; O1-C2-C3-C4 -52°; C6-C7-N8-N9 -24°; C7-N8-N9-C10 -96°; N8-N9-C10-N11 12° | 0.001
- 3: H14-O1-C2-C3 -53°; O1-C2-C3-C4 -70°; C6-C7-N8-N9 -160°; C7-N8-N9-C10 -90°; N8-N9-C10-N11 142° | 0.016
- 4: H14-O1-C2-C3 58°; O1-C2-C3-C4 -138°; C6-C7-N8-N9 27°; C7-N8-N9-C10 -148°; N8-N9-C10-N11 -140° | 0.045
- 5: H14-O1-C2-C3 -51°; O1-C2-C3-C4 -64°; C6-C7-N8-N9 155°; C7-N8-N9-C10 148°; N8-N9-C10-N11 139° | 0.060

**OCc1cccc(NN/C=N\O)c1**

- 1: H14-O1-C2-C3 -58°; O1-C2-C3-C4 -36°; C6-C7-N8-N9 -161°; C7-N8-N9-C10 -92°; N8-N9-C10-N11 156° | 0.000
- 2: H14-O1-C2-C3 175°; O1-C2-C3-C4 -13°; C6-C7-N8-N9 160°; C7-N8-N9-C10 93°; N8-N9-C10-N11 -157° | 0.036
- 3: H14-O1-C2-C3 58°; O1-C2-C3-C4 -144°; C6-C7-N8-N9 -27°; C7-N8-N9-C10 138°; N8-N9-C10-N11 161° | 0.039
- 4: H14-O1-C2-C3 170°; O1-C2-C3-C4 -36°; C6-C7-N8-N9 23°; C7-N8-N9-C10 -93°; N8-N9-C10-N11 157° | 0.052
- 5: H14-O1-C2-C3 176°; O1-C2-C3-C4 162°; C6-C7-N8-N9 -25°; C7-N8-N9-C10 136°; N8-N9-C10-N11 162° | 0.072